**Calculated reaction enthalpies from bond strengths (gas phase, 298.15 K, bond dissociation enthalpies in kJ/mol, machine-learned potential, ±3 kJ/mol)**

C=Cc1ccc2c(C(F)(F)F)c[nH]c2c1 + ammonia, N → Nc1ccc2c(C(F)(F)F)c[nH]c2c1 + ethylene, C=C; broken C-C in C=Cc1ccc2c(C(F)(F)F)c[nH]c2c1 487, N-H in ammonia, N 449; formed C-N in Nc1ccc2c(C(F)(F)F)c[nH]c2c1 434, C-H in ethylene, C=C 462; ΔH 936 - 896 = 40 kJ/mol